# Geometry (calculated, gas phase, Å, at the energy minimum)

## C=C(c1ccccc1[C@@](N)(O)c1cccc(C#CO)c1)C(C)(C)C, C21H23NO2

47
C21H23NO2
C -0.359 0.075 -3.090
C -0.679 -0.272 -1.836
C 0.005 -1.442 -1.195
C -0.719 -2.639 -1.240
C -0.246 -3.811 -0.671
C 0.981 -3.798 -0.026
C 1.721 -2.624 0.018
C 1.271 -1.438 -0.571
C 2.186 -0.201 -0.509
N 3.494 -0.580 -0.029
O 2.364 0.349 -1.811
C 1.663 0.859 0.458
C 1.848 2.211 0.180
C 1.432 3.175 1.094
C 0.827 2.801 2.285
C 0.650 1.445 2.582
C 0.021 1.044 3.803
C -0.524 0.691 4.817
O -1.098 0.384 5.958
C 1.083 0.483 1.665
C -1.869 0.399 -1.121
C -3.135 0.200 -1.965
C -2.130 -0.183 0.268
C -1.607 1.901 -0.973
H -0.883 0.864 -3.613
H 0.420 -0.445 -3.634
H -1.678 -2.638 -1.742
H -0.832 -4.717 -0.731
H 1.368 -4.693 0.440
H 2.672 -2.611 0.526
H 4.038 0.263 0.102
H 3.955 -1.124 -0.750
H 1.493 0.552 -2.172
H 2.308 2.501 -0.754
H 1.572 4.223 0.871
H 0.489 3.547 2.990
H -1.411 -0.524 5.921
H 0.956 -0.566 1.898
H -3.036 0.655 -2.949
H -3.987 0.659 -1.462
H -3.353 -0.860 -2.102
H -1.255 -0.102 0.909
H -2.424 -1.231 0.221
H -2.942 0.375 0.737
H -1.419 2.368 -1.940
H -0.749 2.088 -0.329
H -2.479 2.383 -0.528

Rotational constants (GHz): 0.287, 0.189, 0.188

## C=C(c1ccccn1)P(C)C, C9H12NP

23
C9H12NP
C -0.325 -1.476 1.623
C -0.365 -0.710 0.523
C 0.897 -0.408 -0.201
C 0.901 -0.140 -1.573
C 2.104 0.131 -2.208
C 3.271 0.129 -1.458
C 3.173 -0.152 -0.100
N 2.026 -0.412 0.525
P -1.912 -0.067 -0.208
C -1.628 1.732 0.058
C -3.108 -0.377 1.142
H -1.215 -1.723 2.183
H 0.620 -1.865 1.973
H -0.026 -0.163 -2.129
H 2.128 0.337 -3.269
H 4.232 0.339 -1.905
H 4.061 -0.165 0.520
H -1.378 1.949 1.097
H -0.816 2.076 -0.582
H -2.530 2.276 -0.220
H -3.328 -1.440 1.217
H -4.034 0.139 0.888
H -2.749 -0.010 2.104

Rotational constants (GHz): 2.121, 0.602, 0.522